Computed geometry (gas phase, Å, at the energy minimum):

COc1ccc(-c2ccc(-c3ccco3)s2)cc1, C15H12O2S

30
COc1ccc(-c2ccc(-c3ccco3)s2)cc1 C15H12O2S
C -3.404 0.424 3.343
H -2.973 -0.550 3.497
C 4.313 -3.210 -2.710
O 4.111 -1.816 -2.836
C -1.854 2.220 0.336
H -4.996 0.631 4.921
H 3.600 0.653 -2.872
C 0.915 -0.003 -0.877
C -4.661 2.252 3.514
C 2.148 -2.029 -1.414
H -2.456 3.110 0.241
H 5.203 -3.438 -3.287
H 4.473 -3.492 -1.668
O -3.806 2.441 2.473
S -0.932 -0.005 1.198
C 3.049 -1.290 -2.174
C 2.885 0.093 -2.286
C -0.795 1.866 -0.535
H -0.503 2.454 -1.393
H 1.743 1.798 -1.716
H 3.467 -3.770 -3.111
C -2.056 1.294 1.327
C 1.839 0.724 -1.642
C -3.043 1.316 2.378
C 1.091 -1.381 -0.779
H -5.336 3.062 3.719
C -0.194 0.677 -0.208
H 0.386 -1.972 -0.210
C -4.460 1.039 4.083
H 2.247 -3.098 -1.312

Rotational constants (GHz): 1.690, 0.139, 0.129

CCCNC(=O)C[N+](=O)[O-], C5H10N2O3

20
CCCNC(=O)C[N+](=O)[O-] C5H10N2O3
C -0.995 0.974 2.371
H 0.786 -2.921 -2.696
H 0.159 -1.969 -0.459
H -0.761 -1.202 -1.747
H 2.162 -2.106 -1.959
H 0.847 0.711 -1.732
N -0.091 0.664 0.106
C 0.764 0.032 -0.884
O -2.182 2.370 0.943
N -1.485 2.317 1.954
H -1.874 0.340 2.452
H -0.863 1.239 -0.185
C 0.243 -1.325 -1.334
O -1.167 3.275 2.633
H 1.752 -0.080 -0.440
O 0.795 -0.469 1.862
H -0.508 1.092 3.330
C 1.164 -1.954 -2.369
C -0.003 0.327 1.403
H 1.257 -1.317 -3.249

Rotational constants (GHz): 3.093, 0.605, 0.542

NC(=O)[C@@H]1O[C@@H]1CO, C4H7NO3

15
NC(=O)[C@@H]1O[C@@H]1CO C4H7NO3
H 1.010 2.321 -0.680
C 0.318 1.511 -0.464
H 0.216 1.433 0.622
C 0.839 0.208 -1.008
O -1.931 -0.787 0.278
H -1.544 1.159 -0.849
H -0.948 -1.042 2.595
O -0.903 1.839 -1.092
H 0.682 -1.150 1.995
C -0.763 -0.978 0.573
C 0.292 -1.044 -0.497
N -0.308 -1.148 1.829
O 1.609 -0.632 -0.127
H 0.231 -1.910 -1.145
H 1.199 0.220 -2.030

Rotational constants (GHz): 2.788, 1.947, 1.412

CSc1csc(C(C)=O)n1, C6H7NOS2

17
CSc1csc(C(C)=O)n1 C6H7NOS2
C -1.051 -1.248 0.360
C 0.923 -0.004 0.924
H -3.544 -0.803 -1.060
S 0.102 -1.344 1.617
C 2.159 0.523 1.560
S -1.585 0.302 -1.929
H 2.102 2.548 0.909
C -0.738 -0.218 -0.493
H -1.879 -1.933 0.309
H 3.020 1.489 -0.136
H -3.524 -0.663 -2.825
C -2.924 -0.895 -1.949
O 2.588 -0.011 2.561
C 2.800 1.711 0.907
N 0.388 0.486 -0.162
H 3.704 1.968 1.448
H -2.539 -1.908 -2.040

Rotational constants (GHz): 2.227, 0.579, 0.462

C#Cc1cccc(/C=C\CN(C)C)c1, C13H15N

29
C#Cc1cccc(/C=C\CN(C)C)c1 C13H15N
H 1.367 -2.697 -0.757
C -1.934 0.694 5.631
C -1.740 1.781 2.251
H 1.594 0.323 -0.554
C -0.877 0.642 0.305
H -0.149 -2.596 1.017
C -0.821 -0.441 2.454
H 1.774 -1.527 -3.711
H -2.207 2.642 2.707
C -0.530 -0.465 1.088
C -1.696 0.685 4.447
N 0.798 -0.162 -2.403
H 0.799 1.327 -3.862
H 2.424 0.868 -3.313
C 0.993 -1.719 -0.480
C -1.416 0.676 3.044
H 1.368 1.841 -2.268
C 1.564 -0.543 -1.217
C 1.382 1.028 -2.993
H 2.605 -0.777 -1.497
C 0.764 -1.241 -3.374
H -0.704 0.608 -0.763
H 0.283 -2.115 -2.941
H -0.577 -1.295 3.071
H -2.142 0.702 6.671
H 0.189 -0.926 -4.242
C 0.109 -1.665 0.526
H -1.745 2.600 0.275
C -1.474 1.753 0.889

Rotational constants (GHz): 1.837, 0.312, 0.280